Bond strengths, calculated (gas phase, 298.15 K, ±0.4 kcal/mol):

CC(C)CCCCl

bond	radicals formed	bond dissociation enthalpy (kcal/mol)
C-Cl	[CH2]CCC(C)C + [Cl] (chlorine atom)	85.0
C-C	C[CH]C (isopropyl radical) + [CH2]CCCl	87.5
C-C	[CH3] (methyl radical) + C[CH]CCCCl	87.9
C-C	[CH2]CC(C)C + [CH2]Cl	88.4
C-C	[CH2]C(C)C + [CH2]CCl	88.7
C-H	C[C](C)CCCCl + [H] (hydrogen atom)	96.4
C-H	CC(C)CC[CH]Cl + [H] (hydrogen atom)	97.2
C-H	CC(C)C[CH]CCl + [H] (hydrogen atom)	97.6
C-H	CC(C)[CH]CCCl + [H] (hydrogen atom)	99.0
C-H	[CH2]C(C)CCCCl + [H] (hydrogen atom)	101.5

NCc1ccc(C=O)o1

bond	radicals formed	bond dissociation enthalpy (kcal/mol)
C-N	[NH2] (amino radical) + [CH2]c1ccc(C=O)o1	68.9
C-H	N[CH]c1ccc(C=O)o1 + [H] (hydrogen atom)	75.8
C-H	NCc1ccc([C]=O)o1 + [H] (hydrogen atom)	90.9
N-H	[NH]Cc1ccc(C=O)o1 + [H] (hydrogen atom)	101.6
C-C	[CH2]N + O=Cc1cc[c]o1	104.9
C-C	NCc1cc[c]o1 + [CH]=O (formyl radical)	106.5
C-H	NCc1[c]cc(C=O)o1 + [H] (hydrogen atom)	120.0
C-H	NCc1c[c]c(C=O)o1 + [H] (hydrogen atom)	120.1

O=CCSC(=O)CO

bond	radicals formed	bond dissociation enthalpy (kcal/mol)
C-S	[CH2]C=O + O=C([S])CO	69.6
C-S	O=CC[S] + O=[C]CO	76.3
C-C	[CH]=O (formyl radical) + [CH2]SC(=O)CO	76.5
C-C	O=[C]SCC=O + [CH2]O	80.3
C-H	O=CCSC(=O)[CH]O + [H] (hydrogen atom)	81.7
C-H	O=C[CH]SC(=O)CO + [H] (hydrogen atom)	86.1
C-O	[CH2]C(=O)SCC=O + [OH] (hydroxyl radical)	88.7
C-H	O=[C]CSC(=O)CO + [H] (hydrogen atom)	89.0
O-H	[O]CC(=O)SCC=O + [H] (hydrogen atom)	108.2

C#CCC(C)(C)N

bond	radicals formed	bond dissociation enthalpy (kcal/mol)
C-C	C#C[CH2] + C[C](C)N	72.5
C-C	C#CC[C](C)N + [CH3] (methyl radical)	83.2
C-N	C#CC[C](C)C + [NH2] (amino radical)	87.6
C-H	C#C[CH]C(C)(C)N + [H] (hydrogen atom)	90.2
N-H	C#CCC(C)(C)[NH] + [H] (hydrogen atom)	101.3
C-H	C#CCC([CH2])(C)N + [H] (hydrogen atom)	102.9
C-C	[C]#C + [CH2]C(C)(C)N	126.4
C-H	[C]#CCC(C)(C)N + [H] (hydrogen atom)	133.0